Conformers, calculated (gas phase, atoms numbered as in the SMILES, hydrogens last, machine-learned potential, ±0.004 eV):

C[C@H](CN(C)C)N(C)C:

conformer	shape	energy above the lowest (eV)
1	C1-C2-C3-N4 56°; C2-C3-N4-C5 69°; C1-C2-N7-C8 -75°	0.000
2	C1-C2-C3-N4 179°; C2-C3-N4-C5 167°; C1-C2-N7-C8 -152°	0.004
3	C1-C2-C3-N4 69°; C2-C3-N4-C5 78°; C1-C2-N7-C8 -42°	0.011
4	C1-C2-C3-N4 59°; C2-C3-N4-C5 -170°; C1-C2-N7-C8 69°	0.022
5	C1-C2-C3-N4 148°; C2-C3-N4-C5 70°; C1-C2-N7-C8 -78°	0.050

O=C(O)c1cc2c(OC(F)(F)F)nccc2cn1:

conformer	shape	energy above the lowest (eV)
1	O1-C2-O3-H19 180°; O1-C2-C4-C5 0°; C6-C7-O8-C9 -180°; C7-O8-C9-F10 62°; hydrogen bond O3-H···N18 1.99 Å	0.000
2	O1-C2-O3-H19 0°; O1-C2-C4-C5 -1°; C6-C7-O8-C9 -180°; C7-O8-C9-F10 180°	0.120
3	O1-C2-O3-H19 0°; O1-C2-C4-C5 179°; C6-C7-O8-C9 -180°; C7-O8-C9-F10 62°	0.159